# Electron affinities of radicals (calculated, isolated molecules, 298.15 K, ±0.4 kcal/mol)

{"radical": "C[N]c1cnc[nH]1", "anion": "C[N-]c1cnc[nH]1", "electron_affinity_kcal_per_mol": 29.5}
{"radical": "CNC1=CN=C[N]1", "anion": "CNc1cnc[n-]1", "electron_affinity_kcal_per_mol": 43.0}
{"radical": "C[N]c1cnccn1", "anion": "C[N-]c1cnccn1", "electron_affinity_kcal_per_mol": 51.1}